Geometry (computed, isolated molecules, Å, at the energy minimum)

O=C(O)[C@H]1NCN[C@@H](C(F)F)[C@H]1O, C6H10F2N2O3:

23
C6H10F2N2O3
F 1.56 0.81 2.79
O -3.12 -0.49 -1.13
C -2.42 -0.89 -0.24
H -0.52 1.74 -0.32
H 1.21 -0.19 -2.73
H 2.38 0.79 -0.93
C 0.95 -0.47 -1.71
O -2.90 -1.33 0.94
H -1.01 0.03 -2.06
C 1.73 1.22 1.51
C -0.38 0.13 0.73
H 1.58 -0.77 0.83
N -0.46 -0.71 -1.62
C 1.14 0.21 0.57
F 3.07 1.30 1.29
C -0.92 -0.92 -0.26
H 1.46 -1.41 -1.47
H -3.86 -1.23 0.90
O -0.96 1.40 0.48
H -0.58 -1.90 0.08
H 1.31 2.22 1.41
N 1.39 0.60 -0.81
H -0.65 -0.14 1.74

Rotational constants (GHz): 1.451, 0.516, 0.426

O=C(O)[C@H]1NCN[C@@H](C(F)F)[C@@H]1O, C6H10F2N2O3:

23
C6H10F2N2O3
H -1.97 -0.23 -0.68
C 2.30 -0.77 -1.09
N -1.70 -0.33 0.30
H 1.02 2.51 0.24
O 1.45 1.65 0.22
H 0.21 0.93 -1.28
C 1.11 -0.66 -0.16
C -0.77 0.74 0.63
H -0.73 -1.73 1.47
O -2.79 2.02 0.84
N 0.11 -1.66 -0.50
H 1.50 -0.78 0.86
C -1.02 -1.62 0.41
H -1.71 -2.41 0.15
C 0.49 0.73 -0.24
F 1.94 -0.56 -2.37
H -0.45 0.59 1.67
F 2.80 -2.04 -1.01
H -3.00 1.07 0.93
H 3.09 -0.07 -0.83
C -1.48 2.08 0.59
H 0.53 -2.58 -0.53
O -0.92 3.13 0.38

Rotational constants (GHz): 1.483, 0.509, 0.417

CSNC(=O)NCO, C3H8N2O2S:

16
C3H8N2O2S
H 0.62 -1.91 -1.48
O -2.00 1.48 1.95
H 1.03 -1.63 -3.18
S 0.97 0.40 -2.01
H -1.13 0.32 -0.58
H -1.18 1.73 2.39
C -1.78 0.19 1.44
C 1.27 -1.37 -2.15
H -2.73 -0.17 1.05
H 2.25 0.96 -0.13
C 0.45 0.53 0.67
H -1.43 -0.48 2.22
N -0.82 0.15 0.36
N 1.32 0.69 -0.40
O 0.83 0.73 1.81
H 2.31 -1.60 -1.95

Rotational constants (GHz): 3.599, 0.897, 0.825